Distorted molecules, computed positions (Å) and forces (kcal/mol/Å, ±0.2). Atoms in the order of the SMILES, hydrogens last

# C#CC/C(CCC=C)=N\O

Energy above the relaxed shape: 190.9 kcal/mol

C1: at (-2.347, 2.000, 1.161); force (80.4, -0.1, -62.5)
C2: at (-1.268, 1.840, 0.516); force (-126.9, 14.5, 61.5)
C3: at (-0.090, 1.537, -0.191); force (80.4, 322.1, 250.6)
C4: at (0.047, 0.594, -0.954); force (40.2, -290.4, -300.5)
C5: at (-0.797, -0.606, -0.880); force (-118.6, -39.0, -23.8)
C6: at (-0.681, -1.256, 0.483); force (59.0, -192.2, -49.9)
C7: at (0.851, -1.958, 0.571); force (-76.8, 184.5, 198.3)
C8: at (1.654, -1.408, 1.617); force (-52.4, -88.4, -123.7)
N9: at (0.840, 0.445, -2.053); force (-36.9, -12.0, 60.6)
O10: at (1.598, 1.528, -2.101); force (-2.5, 76.9, 39.1)
H11: at (-3.317, 2.432, 1.341); force (9.3, -8.4, 6.6)
H12: at (0.727, 1.135, 0.953); force (-30.7, 28.2, -59.9)
H13: at (0.443, 2.711, -0.599); force (-30.7, -86.1, 28.7)
H14: at (-0.798, -1.293, -1.842); force (28.1, 23.4, 52.0)
H15: at (-1.969, -0.395, -1.013); force (50.5, 12.2, 12.7)
H16: at (-1.372, -2.552, 0.644); force (31.3, 97.0, -12.2)
H17: at (-0.635, -0.760, 1.369); force (-25.9, 43.2, 47.8)
H18: at (1.117, -2.379, -0.230); force (59.6, -87.0, -133.3)
H19: at (1.320, -0.956, 2.452); force (-37.6, 42.4, 51.7)
H20: at (2.530, -1.913, 1.755); force (63.3, -16.9, 3.9)
H21: at (2.309, 1.514, -2.678); force (36.7, -24.0, -47.5)

# CN(/C=C/C1CC1)CO

Energy above the relaxed shape: 182.8 kcal/mol

C1: at (-1.167, 1.758, -0.910); force (27.0, -36.8, -204.4)
N2: at (0.474, 1.308, -1.179); force (-248.5, 19.9, 336.0)
C3: at (0.436, 0.205, -0.285); force (171.1, 14.4, -30.8)
C4: at (-0.194, -0.342, 0.757); force (148.3, -48.8, -37.6)
C5: at (0.462, -1.631, 1.267); force (-74.1, -1.3, 83.6)
C6: at (-0.192, -1.882, 2.859); force (-252.7, 99.6, -278.1)
C7: at (-0.639, -2.785, 1.640); force (66.7, 81.1, 20.5)
C8: at (0.810, 1.467, -2.357); force (27.2, -79.0, -213.9)
O9: at (1.011, 2.725, -2.825); force (35.7, 81.0, 48.6)
H10: at (-1.260, 2.540, -1.829); force (-5.3, -28.7, 66.2)
H11: at (-1.425, 2.003, 0.037); force (-8.7, 23.8, 62.9)
H12: at (-1.845, 0.807, -1.365); force (43.1, 52.8, 35.2)
H13: at (1.525, -0.077, -0.191); force (-12.9, -8.5, -15.6)
H14: at (-1.124, -0.241, 0.626); force (-176.6, 7.0, 18.3)
H15: at (1.576, -1.853, 1.228); force (-42.3, 9.6, -6.5)
H16: at (-0.990, -1.047, 3.059); force (45.5, -37.5, -1.8)
H17: at (0.450, -2.021, 3.450); force (199.6, -67.2, 197.2)
H18: at (-0.081, -3.661, 1.745); force (-3.1, -43.0, -12.2)
H19: at (-1.611, -2.678, 1.120); force (18.4, -8.2, 19.1)
H20: at (0.134, 0.774, -3.061); force (21.1, 47.9, 4.3)
H21: at (1.687, 0.926, -2.322); force (67.5, -33.3, -27.1)
H22: at (1.558, 3.245, -2.054); force (-47.0, -44.8, -64.0)

# C#CCc1ccc(C(=O)OC)[nH]1

Energy above the relaxed shape: 40.3 kcal/mol

C1: at (-0.288, -3.784, -1.591); force (-155.0, -93.5, -54.8)
C2: at (0.618, -3.117, -1.329); force (139.1, 70.8, 40.8)
C3: at (1.836, -2.377, -0.912); force (-34.4, 10.6, 66.0)
C4: at (1.382, -1.064, -0.250); force (73.9, 48.0, 37.2)
C5: at (2.189, -0.030, 0.501); force (-6.4, -79.5, -41.8)
C6: at (1.354, 1.021, 0.804); force (-73.7, -82.2, -63.0)
C7: at (0.022, 0.660, 0.258); force (80.2, 35.1, 42.0)
C8: at (-1.255, 1.310, 0.306); force (156.3, 87.8, 99.7)
O9: at (-2.216, 0.926, -0.119); force (-183.2, -83.7, -93.5)
O10: at (-1.229, 2.497, 1.038); force (55.4, -32.6, -13.0)
C11: at (-2.440, 3.130, 1.040); force (-12.4, 49.0, -23.3)
N12: at (0.169, -0.557, -0.288); force (-58.4, -29.9, -44.0)
H13: at (-1.214, -4.307, -1.959); force (41.0, 19.8, 18.8)
H14: at (2.475, -2.151, -1.713); force (18.1, 3.1, -28.0)
H15: at (2.446, -2.877, -0.088); force (-20.9, 1.5, -30.3)
H16: at (3.248, -0.272, 0.715); force (-19.6, 17.0, 1.1)
H17: at (1.558, 1.792, 1.404); force (14.1, 68.9, 43.2)
H18: at (-2.775, 3.373, 0.003); force (-0.5, -6.2, 20.0)
H19: at (-2.309, 4.047, 1.599); force (4.1, 7.8, -2.3)
H20: at (-3.141, 2.583, 1.583); force (-35.0, -25.1, 10.6)
H21: at (-0.606, -1.035, -0.788); force (17.1, 13.3, 14.4)

# CS(=O)(=O)C/C(O)=C\c1ccc(N)cc1

Energy above the relaxed shape: 274.8 kcal/mol

C1: at (2.933, -0.695, 0.165); force (-21.6, 31.8, -119.9)
S2: at (2.715, -0.563, 1.760); force (-111.8, -77.5, 194.6)
O3: at (2.908, -1.957, 2.456); force (11.0, 98.4, -54.3)
O4: at (3.121, 0.645, 2.450); force (34.5, -17.0, -29.3)
C5: at (0.861, -0.250, 1.951); force (211.1, -676.2, 502.6)
C6: at (-0.088, -1.563, 1.472); force (130.0, -26.3, 26.7)
O7: at (0.379, -2.764, 1.997); force (16.9, -4.2, 39.4)
C8: at (-0.728, -1.742, 0.329); force (54.4, 287.5, 54.8)
C9: at (-1.164, -0.434, -0.322); force (25.2, -76.1, 58.2)
C10: at (-1.461, 0.657, 0.441); force (-15.8, 90.5, -276.5)
C11: at (-2.005, 1.868, -0.502); force (32.7, -59.8, 193.2)
C12: at (-1.834, 1.863, -1.783); force (-17.8, 29.6, -110.8)
N13: at (-2.155, 3.031, -2.526); force (89.4, -120.3, -150.7)
C14: at (-1.475, 0.716, -2.458); force (65.2, -69.6, -25.4)
C15: at (-1.082, -0.472, -1.665); force (-88.8, 215.5, -22.7)
H16: at (2.511, 0.333, -0.251); force (21.9, -46.5, 14.1)
H17: at (4.008, -0.703, 0.014); force (0.8, -10.6, -14.8)
H18: at (2.265, -1.541, -0.287); force (37.1, 31.0, 23.2)
H19: at (0.645, 0.254, 1.451); force (-233.9, 593.0, -510.1)
H20: at (0.760, -0.426, 3.033); force (0.0, 39.2, -10.5)
H21: at (1.290, -2.766, 2.473); force (-46.5, 21.0, -28.9)
H22: at (-1.099, -2.539, 0.132); force (-96.1, -222.7, -65.4)
H23: at (-1.818, 0.693, 1.297); force (-56.9, -0.4, 186.5)
H24: at (-2.420, 2.717, 0.058); force (6.2, -6.4, -9.9)
H25: at (-2.717, 3.557, -2.054); force (-101.4, 94.6, 63.4)
H26: at (-2.427, 2.782, -3.599); force (12.6, 26.5, 89.1)
H27: at (-1.197, 0.751, -3.643); force (-23.2, -4.1, 70.7)
H28: at (-0.719, -1.119, -2.238); force (65.0, -141.0, -87.2)

# C=CO[C@H](/C=C\CF)[N+](=O)[O-]

Energy above the relaxed shape: 7.2 kcal/mol

C1: at (-2.655, 1.258, 0.068); force (10.5, -6.3, -0.8)
C2: at (-1.634, 2.048, -0.275); force (6.8, 13.3, -0.1)
O3: at (-0.303, 1.707, -0.500); force (-25.1, -12.4, 14.5)
C4: at (-0.023, 0.376, -0.236); force (24.7, 8.2, -30.4)
C5: at (1.469, 0.209, -0.333); force (-1.4, -3.5, 12.0)
C6: at (2.175, -0.709, 0.332); force (26.5, -8.8, -13.6)
C7: at (1.720, -1.797, 1.259); force (-1.8, 39.4, 21.1)
F8: at (0.585, -1.367, 1.963); force (4.4, -8.8, -2.6)
N9: at (-0.591, -0.496, -1.377); force (-13.1, -55.7, 5.4)
O10: at (-0.748, -1.739, -1.021); force (7.4, 80.2, -33.2)
O11: at (-0.793, 0.013, -2.475); force (4.3, -25.3, 32.3)
H12: at (-2.551, 0.178, 0.231); force (-5.1, 13.6, -3.2)
H13: at (-3.623, 1.732, 0.185); force (4.2, -4.8, 1.2)
H14: at (-1.733, 3.126, -0.391); force (-1.8, -8.8, -1.9)
H15: at (-0.438, -0.045, 0.654); force (-7.9, 0.9, 9.8)
H16: at (1.986, 0.898, -0.993); force (-5.1, -1.6, 0.7)
H17: at (3.261, -0.759, 0.101); force (-18.5, 2.6, 5.5)
H18: at (1.472, -2.681, 0.728); force (-5.8, -20.0, -10.3)
H19: at (2.489, -1.986, 2.018); force (-3.2, -2.2, -6.2)

# CN(C)[C@@H]1C=C[C@H](C2CC2)C=C1

Energy above the relaxed shape: 15.1 kcal/mol

C1: at (-0.205, -3.173, -1.911); force (-35.0, -33.2, 66.6)
N2: at (0.529, -2.270, -1.040); force (41.6, -18.6, -54.9)
C3: at (1.068, -1.206, -1.875); force (-8.6, 10.0, -11.2)
C4: at (-0.142, -1.820, 0.109); force (-55.6, -12.4, 27.3)
C5: at (-1.295, -0.888, -0.164); force (-13.2, -35.8, -28.7)
C6: at (-1.403, 0.335, 0.298); force (7.8, 5.8, 12.5)
C7: at (-0.437, 0.965, 1.222); force (33.7, -32.5, -1.0)
C8: at (0.146, 2.201, 0.638); force (18.0, 32.1, -9.3)
C9: at (0.679, 3.307, 1.560); force (9.7, -3.0, -49.5)
C10: at (-0.587, 3.504, 0.763); force (-14.9, -24.5, 47.5)
C11: at (0.691, -0.038, 1.526); force (-14.0, 95.9, 47.7)
C12: at (0.774, -1.230, 1.078); force (40.3, -70.3, -16.4)
H13: at (-1.091, -2.707, -2.312); force (-9.4, 6.8, -14.2)
H14: at (-0.606, -4.041, -1.264); force (14.3, 26.9, -20.9)
H15: at (0.373, -3.623, -2.679); force (17.4, 0.3, -14.0)
H16: at (1.645, -0.502, -1.253); force (-4.8, -5.1, -9.1)
H17: at (0.218, -0.657, -2.390); force (20.9, -5.3, 9.0)
H18: at (1.713, -1.645, -2.669); force (-8.3, 7.6, 15.1)
H19: at (-0.582, -2.730, 0.583); force (5.4, 7.8, -5.8)
H20: at (-2.066, -1.296, -0.853); force (12.1, 11.1, 12.0)
H21: at (-2.204, 0.936, 0.002); force (-30.3, 19.5, -10.2)
H22: at (-0.912, 1.227, 2.158); force (-6.3, 2.3, 8.3)
H23: at (0.697, 2.079, -0.302); force (-5.5, -2.6, 9.4)
H24: at (1.573, 3.863, 1.248); force (-11.3, -9.1, 4.3)
H25: at (0.587, 3.116, 2.578); force (-2.8, -3.3, 35.8)
H26: at (-1.507, 3.469, 1.384); force (13.6, 4.6, -18.2)
H27: at (-0.544, 4.177, -0.029); force (-4.2, 22.2, -25.3)
H28: at (1.429, 0.340, 2.240); force (-2.5, -3.2, -5.6)
H29: at (1.633, -1.862, 1.346); force (-8.4, 6.0, -1.3)

# C=C(CO/C=C/[N+](=O)[O-])Oc1ccccc1

Energy above the relaxed shape: 126.4 kcal/mol

C1: at (1.195, 1.609, 0.189); force (-27.7, 10.5, -236.6)
C2: at (0.248, 0.813, -0.217); force (9.9, 15.1, -35.2)
C3: at (-0.237, 0.642, -1.631); force (-55.0, 15.2, 3.1)
O4: at (0.077, -0.728, -1.979); force (-17.6, -2.3, -60.1)
C5: at (-0.380, -1.141, -3.288); force (-14.8, 107.3, 52.0)
C6: at (-1.086, -0.199, -4.063); force (136.7, -367.4, -19.5)
N7: at (-1.490, -0.932, -5.397); force (28.1, 104.0, 136.4)
O8: at (-1.156, -1.996, -5.673); force (36.4, -113.6, -32.0)
O9: at (-2.188, -0.189, -5.957); force (-82.5, 59.0, -95.3)
O10: at (-0.450, 0.101, 0.616); force (-46.5, -62.1, 68.1)
C11: at (0.001, -0.096, 1.959); force (-23.9, 28.8, -20.2)
C12: at (1.037, -0.924, 2.218); force (52.6, -18.6, -20.9)
C13: at (1.535, -0.987, 3.554); force (24.5, -14.8, -10.7)
C14: at (0.879, -0.289, 4.518); force (9.1, -26.7, -0.4)
C15: at (-0.278, 0.377, 4.135); force (57.7, 0.7, 394.0)
C16: at (-0.711, 0.588, 3.058); force (-69.2, -9.1, -361.1)
H17: at (1.641, 2.234, -0.562); force (8.3, 1.2, -2.1)
H18: at (1.434, 1.729, 1.052); force (63.2, 28.9, 232.1)
H19: at (0.130, 1.468, -2.361); force (-5.3, -39.4, 26.3)
H20: at (-1.445, 0.779, -1.524); force (60.5, -10.7, -14.6)
H21: at (-0.099, -2.175, -3.493); force (-7.7, 14.5, -6.2)
H22: at (-1.403, 0.642, -4.013); force (-82.4, 229.5, 21.7)
H23: at (1.645, -1.457, 1.403); force (-30.4, 21.9, 26.6)
H24: at (2.466, -1.565, 3.760); force (-23.5, 9.6, -3.3)
H25: at (1.067, -0.423, 5.565); force (9.9, 4.8, 4.0)
H26: at (-0.865, 0.782, 5.082); force (23.3, -16.1, -45.2)
H27: at (-1.651, 0.904, 2.753); force (-33.3, 29.7, -1.0)